Computed deprotonation enthalpies (isolated molecules, 298.15 K, ±2 kJ/mol)

CC(C)(C)c1cc[nH]c(=O)c1:

ion formed	atom	deprotonation enthalpy (kJ/mol)
CC(C)(C)c1cc[n-]c(=O)c1	N	1456.7

CC(C)c1cc[nH]c(=O)c1:

ion formed	atom	deprotonation enthalpy (kJ/mol)
CC(C)c1cc[n-]c(=O)c1	N	1456.7

COC(=O)c1cc[nH]c(=O)c1:

ion formed	atom	deprotonation enthalpy (kJ/mol)
COC(=O)c1cc[n-]c(=O)c1	N	1429.5

COc1cc[nH]c(=O)c1:

ion formed	atom	deprotonation enthalpy (kJ/mol)
COc1cc[n-]c(=O)c1	N	1459.6

COc1ccc(-c2cc[nH]c(=O)c2)cc1:

ion formed	atom	deprotonation enthalpy (kJ/mol)
COc1ccc(-c2cc[n-]c(=O)c2)cc1	N	1446.9

CP(C)c1cc[nH]c(=O)c1:

ion formed	atom	deprotonation enthalpy (kJ/mol)
CP(C)c1cc[n-]c(=O)c1	N	1443.5

CSc1cc[nH]c(=O)c1:

ion formed	atom	deprotonation enthalpy (kJ/mol)
CSc1cc[n-]c(=O)c1	N	1432.7

C[Si](C)(C)c1cc[nH]c(=O)c1:

ion formed	atom	deprotonation enthalpy (kJ/mol)
C[Si](C)(C)c1cc[n-]c(=O)c1	N	1448.3

N#CCc1cc[nH]c(=O)c1:

ion formed	atom	deprotonation enthalpy (kJ/mol)
N#C[CH-]c1cc[nH]c(=O)c1	C	1414.2
N#CCc1cc[n-]c(=O)c1	N	1420.9

N#Cc1ccc(-c2cc[nH]c(=O)c2)cc1:

ion formed	atom	deprotonation enthalpy (kJ/mol)
N#Cc1ccc(-c2cc[n-]c(=O)c2)cc1	N	1412.2

NCc1cc[nH]c(=O)c1:

ion formed	atom	deprotonation enthalpy (kJ/mol)
NCc1cc[n-]c(=O)c1	N	1448.4
[NH-]Cc1cc[nH]c(=O)c1	N	1599.0

Nc1cc[nH]c(=O)c1:

ion formed	atom	deprotonation enthalpy (kJ/mol)
Nc1cc[n-]c(=O)c1	N	1467.6
[NH-]c1cc[nH]c(=O)c1	N	1485.9